One bond to hydrogen stretched or pressed, calculated positions (Å) and forces (meV/Å, ±9). Atoms in the order of the SMILES, hydrogens last

molecule                      bond    relaxed length (Å)  length (Å)  force on H, away from its neighbour (meV/Å)  energy above the relaxed shape (meV)
O=C[C@H](O)[C@@H](O)c1ccncc1  C3–H14  1.096               1.316       -3743                                        507

O=C[C@H](O)[C@@H](O)c1ccncc1:

atom x y z Fx Fy Fz
O1 -1.658 -2.020 2.231 11 -30 -20
C2 -1.419 -1.178 1.396 -150 115 -131
C3 -0.911 -1.567 0.031 -1852 1011 -2214
O4 -0.904 -2.963 -0.105 2 314 -63
C5 0.517 -1.047 -0.221 -230 39 -273
O6 0.956 -1.548 -1.462 60 2 30
C7 0.567 0.453 -0.251 19 23 7
C8 0.223 1.162 -1.397 3 -4 3
C9 0.243 2.551 -1.354 -3 -8 -16
N10 0.571 3.260 -0.271 8 -2 34
C11 0.905 2.569 0.821 -3 3 -5
C12 0.921 1.180 0.880 -3 3 -2
H13 -1.553 -0.107 1.602 27 -25 -15
H14 -1.696 -1.033 -0.880 2218 -1458 2641
H15 -1.142 -3.320 0.762 -65 24 8
H16 1.154 -1.417 0.590 -34 -21 27
H17 0.752 -2.490 -1.460 -8 18 -9
H18 -0.032 0.642 -2.308 0 -10 0
H19 -0.016 3.125 -2.234 -2 -6 -4
H20 1.179 3.154 1.689 2 4 5
H21 1.216 0.680 1.793 1 9 -7